Geometry (computed, isolated molecules, Å, at the energy minimum)

C=Cc1[nH]nc2c1[C@@H](F)C[C@H]2CC, C10H13FN2

Rotational constants (GHz): 1.264, 0.647, 0.486

26
C10H13FN2
C -3.386 1.456 1.388
C -2.192 1.625 1.966
C -0.976 1.002 1.478
N 0.257 1.377 1.917
N 1.288 0.705 1.349
C 0.670 -0.131 0.523
C -0.720 -0.001 0.561
C -1.374 -0.953 -0.366
F -1.842 -0.289 -1.513
C -0.216 -1.902 -0.734
C 1.125 -1.165 -0.462
C 1.724 -0.546 -1.727
C 3.037 0.174 -1.464
H -4.269 1.925 1.794
H -3.497 0.857 0.494
H -2.102 2.253 2.844
H 0.460 2.090 2.593
H -2.237 -1.480 0.039
H -0.286 -2.782 -0.094
H -0.313 -2.229 -1.768
H 1.855 -1.846 -0.021
H 0.992 0.140 -2.158
H 1.877 -1.345 -2.457
H 2.906 0.969 -0.731
H 3.784 -0.516 -1.071
H 3.433 0.612 -2.379

FC(F)c1nc(C(F)F)c2c(C[C@@H]3CCCCO3)cnnc2n1, C14H14F4N4O

Rotational constants (GHz): 0.385, 0.172, 0.149

37
C14H14F4N4O
F -3.916 1.041 3.687
C -3.166 2.167 3.647
F -3.958 3.167 3.197
C -2.005 1.971 2.705
N -2.329 1.671 1.418
C -1.347 1.476 0.587
C -1.761 1.242 -0.857
F -1.300 2.297 -1.597
F -3.093 1.224 -0.974
C 0.031 1.540 1.002
C 1.207 1.285 0.256
C 1.314 0.713 -1.131
C 1.312 -0.811 -1.107
C 1.505 -1.410 -2.490
C 1.405 -2.931 -2.425
C 0.109 -3.337 -1.733
C -0.000 -2.636 -0.392
O 0.073 -1.222 -0.546
C 2.390 1.512 0.928
N 2.507 1.914 2.212
N 1.440 2.101 2.929
C 0.223 1.920 2.350
N -0.818 2.129 3.206
H -2.821 2.405 4.649
H -1.358 0.319 -1.263
H 0.538 1.075 -1.797
H 2.266 1.033 -1.556
H 2.122 -1.158 -0.447
H 0.731 -1.012 -3.151
H 2.473 -1.099 -2.889
H 1.463 -3.361 -3.424
H 2.254 -3.322 -1.857
H 0.065 -4.416 -1.584
H -0.748 -3.053 -2.348
H -0.952 -2.834 0.095
H 0.806 -2.964 0.275
H 3.337 1.365 0.426

CSc1ccccc1OC(C)=O, C9H10O2S

Rotational constants (GHz): 1.137, 0.767, 0.532

22
C9H10O2S
C 2.445 -1.256 0.280
S 0.885 -1.846 -0.419
C 0.240 -0.310 -1.013
C 0.793 0.308 -2.136
C 0.284 1.508 -2.614
C -0.804 2.101 -1.982
C -1.372 1.497 -0.868
C -0.847 0.306 -0.393
O -1.486 -0.301 0.678
C -0.817 -0.306 1.865
C -1.543 -1.157 2.858
O 0.200 0.299 2.054
H 2.246 -0.531 1.064
H 3.072 -0.824 -0.495
H 2.942 -2.129 0.697
H 1.624 -0.171 -2.635
H 0.725 1.971 -3.485
H -1.211 3.030 -2.354
H -2.218 1.935 -0.359
H -1.103 -1.025 3.839
H -1.455 -2.197 2.547
H -2.599 -0.900 2.871